## Computed bonds broken and formed (gas phase, 298.15 K, bond dissociation enthalpies in kJ/mol, from a machine-learned potential, ±2 kJ/mol)

CC(=N)OCCC#N + methane, C -> CCCOC(C)=N + hydrogen cyanide, C#N: ΔH 38.7 kJ/mol
  broken: C-C in CC(=N)OCCC#N 507.3, C-H in methane, C 438.0
  formed: C-C in CCCOC(C)=N 378.3, C-H in hydrogen cyanide, C#N 528.3

CC(=N)OCCC(C)=O + water, O -> CC(=N)OCCC(=O)O + methane, C: ΔH -46.9 kJ/mol
  broken: C-C in CC(=N)OCCC(C)=O 354.9, O-H in water, O 496.4
  formed: C-O in CC(=N)OCCC(=O)O 460.2, C-H in methane, C 438.0

CC(=N)OCCN + methane, C -> COCCN + CC=N: ΔH 96.5 kJ/mol
  broken: O-C in CC(=N)OCCN 406.6, C-H in methane, C 438.0
  formed: O-C in COCCN 351.0, C-H in CC=N 397.1